Calculated positions (Å), displacements from the relaxed shape (Å), forces (kcal/mol/Å, ±0.2) and work on the way back, half of force times distance (kcal/mol), a distorted molecule. Atoms in the order of the SMILES, hydrogens last

**C=CO[C@@H](/C=C\OC(C)=O)CC**

C1: at (-2.484, -1.329, -0.385); moved by (0.000, 0.000, 0.000); force (-0.9, 0.4, 1.0); work (0.0)
C2: at (-1.878, -1.876, -1.439); moved by (0.000, 0.000, 0.000); force (4.2, 0.3, -2.4); work (0.0)
O3: at (-0.638, -1.622, -1.925); moved by (0.000, 0.000, 0.000); force (-4.0, -2.3, -1.8); work (0.0)
C4: at (0.148, -0.650, -1.231); moved by (0.000, 0.000, 0.000); force (1.2, -1.3, 1.3); work (0.0)
C5: at (0.693, -1.242, 0.032); moved by (0.000, 0.000, 0.000); force (39.8, -72.5, -15.7); work (0.0)
C6: at (0.626, -0.699, 1.241); moved by (0.000, 0.000, 0.000); force (44.8, -105.6, -72.8); work (0.0)
O7: at (-0.030, 0.348, 1.043); moved by (-0.001, -0.157, -0.378); force (-66.0, 184.8, 170.3); work (46.7)
C8: at (-0.026, 1.029, 2.681); moved by (0.000, 0.000, 0.000); force (3.1, -5.0, -2.6); work (0.0)
C9: at (-0.799, 2.310, 2.705); moved by (0.000, 0.000, 0.000); force (-0.1, -5.4, -12.7); work (0.0)
O10: at (0.527, 0.516, 3.612); moved by (0.000, 0.000, 0.000); force (-19.8, 7.0, -59.1); work (0.0)
C11: at (1.255, -0.246, -2.192); moved by (0.000, 0.000, 0.000); force (-0.5, -0.6, 0.0); work (0.0)
C12: at (2.094, 0.905, -1.655); moved by (0.000, 0.000, 0.000); force (-0.8, -0.5, -0.5); work (0.0)
H13: at (-3.489, -1.649, -0.160); moved by (0.000, 0.000, 0.000); force (-0.5, -0.4, -0.2); work (0.0)
H14: at (-2.026, -0.594, 0.257); moved by (0.000, 0.000, 0.000); force (0.8, -0.1, -0.2); work (0.0)
H15: at (-2.365, -2.623, -2.050); moved by (0.000, 0.000, 0.000); force (-0.2, 0.0, 0.2); work (0.0)
H16: at (-0.474, 0.220, -1.007); moved by (0.000, 0.000, 0.000); force (0.1, -3.0, -4.9); work (0.0)
H17: at (1.202, -2.192, -0.061); moved by (0.000, 0.000, 0.000); force (1.0, -3.6, -7.4); work (0.0)
H18: at (1.041, -1.131, 2.138); moved by (0.000, 0.000, 0.000); force (-5.1, 10.7, 7.9); work (0.0)
H19: at (-0.351, 3.018, 2.011); moved by (0.000, 0.000, 0.000); force (0.3, -1.3, -1.0); work (0.0)
H20: at (-1.820, 2.126, 2.376); moved by (0.000, 0.000, 0.000); force (0.8, -1.0, -0.9); work (0.0)
H21: at (-0.794, 2.714, 3.709); moved by (0.000, 0.000, 0.000); force (1.1, -1.4, 1.5); work (0.0)
H22: at (0.787, 0.030, -3.137); moved by (0.000, 0.000, 0.000); force (0.2, 0.6, -0.5); work (0.0)
H23: at (1.881, -1.120, -2.386); moved by (0.000, 0.000, 0.000); force (0.1, 0.1, 0.2); work (0.0)
H24: at (1.476, 1.784, -1.473); moved by (0.000, 0.000, 0.000); force (-0.2, 0.3, -0.1); work (0.0)
H25: at (2.578, 0.636, -0.718); moved by (0.000, 0.000, 0.000); force (0.0, -0.6, 0.6); work (0.0)
H26: at (2.868, 1.181, -2.368); moved by (0.000, 0.000, 0.000); force (0.5, 0.3, -0.3); work (0.0)

Sum of the work: 46.7 kcal/mol. Energy above the relaxed shape: 56.8 kcal/mol